Calculated geometry of CN(/C=N\O)c1cnccn1, C6H8N4O (gas phase, Å, at the energy minimum)

Rotational constants (GHz): 3.005, 0.664, 0.563

19
CN(/C=N\O)c1cnccn1 C6H8N4O
C -0.52 -0.18 -0.19
H 0.85 2.31 0.25
C -2.15 -1.76 -0.17
H 1.44 -1.79 0.33
N -2.66 0.36 -1.11
H -1.13 1.72 -1.07
H -4.04 -1.19 -1.03
C -3.03 -0.89 -0.79
N -0.90 -1.41 0.14
C -1.42 0.71 -0.82
N 0.77 0.20 0.11
O 2.79 0.74 1.81
H 3.53 0.67 2.42
H 1.00 1.63 -1.39
H 2.34 1.51 -0.25
H -2.45 -2.76 0.10
C 1.65 -0.76 0.61
N 2.65 -0.60 1.38
C 1.27 1.49 -0.34